Calculated isomers (gas phase, 298.15 K)

C5H7FO (±0.17 kcal/mol)

isomer: relative enthalpy (kcal/mol)
- F/C=C\C[C@H]1CO1: 0.0
- F/C=C/C[C@H]1CO1: 0.7

C5H9ClO2 (±0.18 kcal/mol)

- CO[C@H](O)/C=C/CCl: 0.0
- CO[C@H](O)/C=C\CCl: 1.4

C10H11BrS (±0.2 kcal/mol)

- CSC/C=C/c1cccc(Br)c1: 0.0
- CSC/C=C\c1cccc(Br)c1: 2.0

C12H17BN6O3SSi (±0.3 kcal/mol)

- COc1nncc(/N=C(\B(O)O/C=C/[Si](C)(C)C)c2ncsn2)n1: 0.0
- COc1nncc(/N=C(\B(O)O/C=C\[Si](C)(C)C)c2ncsn2)n1: 0.7
- COc1nncc(/N=C(/B(O)O/C=C\[Si](C)(C)C)c2ncsn2)n1: 0.9
- COc1nncc(/N=C(/B(O)O/C=C/[Si](C)(C)C)c2ncsn2)n1: 2.4

C14H19N (±0.7 kcal/mol)

- CN(C)/C=C/c1cccc(C2CCC2)c1: 0.0
- CN(C)c1cccc(/C=C/CC2CC2)c1: 5.6
- CN(C)C/C=C/c1cccc(C2CC2)c1: 6.0

C8H13NO3 (±0.2 kcal/mol)

- CC(=O)N[C@H]1C[C@@H](C=O)C[C@@H]1O: 0.0
- CC(=O)N[C@H]1C[C@@H](C=O)C[C@H]1O: 0.2
- CC(=O)N[C@H]1C[C@H](C=O)C[C@@H]1O: 1.8
- CC(=O)N[C@H]1C[C@H](C=O)C[C@H]1O: 3.6

C11H18N4O2 (±0.3 kcal/mol)

- Nc1cc(CO[C@H]2C[C@@H]3CCN[C@H]3CN2)no1: 0.0
- Nc1cc(CO[C@H]2C[C@@H]3CCN[C@@H]3CN2)no1: 0.0
- Nc1cc(CO[C@H]2C[C@H]3CCN[C@H]3CN2)no1: 0.3
- Nc1cc(CO[C@H]2C[C@H]3CCN[C@@H]3CN2)no1: 2.3

C9H17NO (±0.2 kcal/mol)

- C1COC[C@H]2CCNC[C@@H]2C1: 0.0
- C1COC[C@H]2CCNC[C@H]2C1: 0.5